# Calculated geometry (gas phase, Å, at the energy minimum)

23
C10H11NO
C -0.7091 1.9281 -0.4200
C 2.1064 -3.5083 -1.3557
C 0.7994 -1.7361 -0.2225
H -2.4772 3.5222 2.6257
H 0.6276 -4.4418 -0.3089
H 1.6936 -5.4691 -1.0624
H 1.3843 0.3149 -0.1408
C -1.8630 3.7996 0.5852
H -0.2432 1.4682 -1.2792
H 2.9628 -3.7726 -1.9596
N 1.2465 -4.5699 -1.0915
C 1.9202 -2.2254 -0.9976
O -0.3561 -0.0486 0.9435
H 0.0185 -2.4175 0.0929
C -1.9823 3.0805 1.7725
C -1.4622 1.7991 1.8739
H -1.1407 3.7617 -1.4339
C 0.6704 -0.4535 0.1321
H 2.6584 -1.5069 -1.3254
H -1.5385 1.2281 2.7877
C -1.2286 3.2181 -0.5040
C -0.8220 1.2299 0.7768
H -2.2651 4.7993 0.5115
SMILES: N/C=C\C=C\Oc1ccccc1

22
C10H10ClN
C 0.2535 -1.1726 -0.3464
H 1.9118 -0.2218 0.6548
C -1.1230 3.4597 0.7366
C -1.3796 2.2652 0.1740
H -0.1765 3.6283 1.2350
C -0.4332 1.1778 0.2017
H -2.9043 4.3874 0.4387
C 1.5411 -1.1322 0.2057
N -1.9442 4.5751 0.6762
Cl 2.9447 -4.8164 -0.4123
H 0.3065 -4.4219 -1.3949
H -2.3273 2.1028 -0.3291
H -1.6100 -0.1951 -0.8431
H 3.3581 -2.2035 0.6150
H -1.8665 5.2027 1.4573
H -1.1583 -2.4313 -1.3564
C -0.6584 -0.0306 -0.3480
C 0.6467 -3.4996 -0.9481
C 2.3671 -2.2446 0.1877
C -0.1688 -2.3756 -0.9222
C 1.9134 -3.4254 -0.3898
H 0.5070 1.3717 0.7075
SMILES: N/C=C/C=C/c1ccc(Cl)cc1

22
C10H11N
H 0.8507 2.9108 4.2841
N 1.4705 2.1180 4.2711
C -0.8734 -2.0324 -3.3188
H 1.5881 1.7191 5.1859
C 0.5348 1.4417 2.1318
C -1.3003 0.0679 -2.2217
H 0.8348 -1.8275 -0.4022
H 0.4691 -3.3498 -2.2819
H -2.1600 -0.5017 -4.0998
C -0.4625 -0.2796 -1.1564
C -1.5061 -0.7959 -3.2908
H 0.9074 -0.4832 1.2374
C -0.0321 -2.3919 -2.2679
C 0.1720 -1.5285 -1.2022
H 1.7191 0.2447 3.3945
C 0.4064 0.4659 1.0773
H -1.7963 1.0299 -2.2044
C -0.2896 0.6692 -0.0570
H 0.0515 2.4039 1.9965
C 1.2317 1.2018 3.2568
H -1.0293 -2.7079 -4.1477
H -0.7866 1.6256 -0.1848
SMILES: N/C=C/C=C/c1ccccc1

19
C8H9NS
C 1.0106 -1.1546 -0.0296
H -2.3761 4.1417 -0.3144
C 0.0851 0.3932 1.7044
C -2.2000 2.0035 -0.8065
C 1.6996 -2.2821 -0.2837
H 0.1070 0.6664 2.7516
H 1.3409 -1.2162 2.0948
H 2.7199 -3.4014 -1.6367
C 0.8158 -0.6729 1.3165
H -2.8530 1.9392 -1.6630
H 1.7532 -2.2179 -2.3129
C -0.7408 1.2288 0.8416
H -1.5835 -0.1123 -0.6244
S -0.9078 2.9111 1.1938
C -1.9731 3.1625 -0.1203
N 1.8919 -2.8417 -1.5356
C -1.4984 0.8984 -0.2568
H 0.6099 -0.5771 -0.8537
H 2.0987 -2.8686 0.5348
SMILES: N/C=C/C=C\c1cccs1

19
C8H9NS
H -3.6143 -2.7326 -1.1001
H -2.2034 -2.3842 -1.9170
C 1.2374 0.5111 1.2628
H -0.7388 -0.8199 -2.2658
S 2.6125 1.9661 -0.3196
C 2.0805 1.3047 2.0826
C 2.8804 2.1433 1.3586
N -2.9488 -2.0229 -1.3475
C -0.4561 -0.4029 -1.3053
H 3.6070 2.8497 1.7219
C 0.7711 0.1586 -1.2466
H 1.3553 0.1820 -2.1583
C -2.5753 -1.1792 -0.3141
H -1.3168 0.1947 0.6057
H -3.3077 -1.0953 0.4767
H 0.5645 -0.2403 1.6437
C 1.4017 0.7575 -0.0811
H 2.0995 1.2507 3.1600
C -1.4487 -0.4409 -0.2568
SMILES: N/C=C\C=C/c1cccs1

18
C6H8F3N
F -2.7987 2.7879 -1.8917
C -0.9317 1.5794 -1.1689
C -0.6034 0.9762 -0.0228
H 0.4565 -2.9215 1.7678
H -0.8613 1.4501 0.9166
C 0.4111 -0.8871 1.1932
H 0.3445 -0.7815 -0.8985
C 1.1342 -2.1908 1.3200
C -1.6385 2.8864 -1.2243
F -1.9192 3.3808 -0.0155
H 0.1417 -0.4025 2.1262
H -0.6981 1.1496 -2.1332
H 1.9517 -2.0565 2.0396
C 0.0917 -0.2959 0.0356
H 2.3142 -2.1348 -0.3424
H 1.9437 -3.6406 0.1376
F -0.9077 3.8094 -1.8697
N 1.5692 -2.7089 0.0303
SMILES: NC/C=C/C=C/C(F)(F)F